Computed isomers (gas phase, 298.15 K):

C4H6F3NO3 (±2 kJ/mol):

isomer                relative enthalpy (kJ/mol)
O=C(NCC(F)(F)F)OCO    0.0
CCN(OC(F)(F)F)C(=O)O  146.6
N=C(COC(F)(F)F)OCO    96.9
O=C(COC(F)(F)F)NCO    41.0
O=CN(CO)COC(F)(F)F    72.3

C9H12O2 (±0.9 kJ/mol):

isomer               relative enthalpy (kJ/mol)
O=C/C=C/C=C/C=C\CCO  0.0
O=C/C=C/C=C/C=C/CCO  1.0
O=C/C=C/C=C\C=C\CCO  8.1
O=C/C=C/C=C\C=C/CCO  13.7

C19H32N2O (±1.3 kJ/mol):

isomer                                                  relative enthalpy (kJ/mol)
C(=N\C1CCCCC1)/[C@@]12CCCO[C@@H]1C[C@@H]1CCCCN[C@@H]12  11.4
C(=N\C1CCCCC1)/[C@@]12CCCO[C@@H]1C[C@H]1CCCCN[C@@H]12   0.0
C(=N/C1CCCCC1)/[C@@]12CCCO[C@@H]1C[C@@H]1CCCCN[C@@H]12  38.6

C11H24BN3O4 (±3 kJ/mol):

isomer                                                        relative enthalpy (kJ/mol)
NN[C@@H]1CO[C@](CC2CCCCC2)(NO)[C@@H]1B(O)O                    52.9
C=C[C@@H]1[C@@H](C(C)(C)C)[C@@H](O)[C@@H](N)O[C@@]1(NN)B(O)O  0.0

CH3NO4 (±1.2 kJ/mol):

isomer           relative enthalpy (kJ/mol)
O=C(O)N(O)O      0.0
O=[N+]([O-])OCO  146.1

C10H12BrN3OS2 (±3 kJ/mol):

isomer                                      relative enthalpy (kJ/mol)
CN(C)c1cc2ocnc2c(S[C@@H](N)Br)c1S           0.0
CC(=O)Nc1cnnc(S[C@H]2[C@H](Br)C[C@@H]2S)c1  60.4